**Calculated bond lengths and angles (gas phase, atoms numbered as in the SMILES, hydrogens last)**

**O=C(CC(F)(F)F)O/N=C\B(O)O**

bond: length (Å)
O1=C2: 1.190
C2-C3: 1.515
C3-C4: 1.508
C4-F5: 1.333
C4-F6: 1.334
C4-F7: 1.343
C2-O8: 1.364
O8-N9: 1.435
N9=C10: 1.278
C10-B11: 1.586
B11-O12: 1.349
B11-O13: 1.356

angle: value (degrees)
O1-C2-C3: 124.2
O1-C2-O8: 126.0
C3-C2-O8: 109.7
C2-C3-C4: 114.6
C3-C4-F5: 111.8
C3-C4-F6: 110.3
C3-C4-F7: 112.6
F5-C4-F6: 107.8
F5-C4-F7: 107.2
F6-C4-F7: 106.9
C2-O8-N9: 111.9
O8-N9-C10: 110.0
N9-C10-B11: 131.5
C10-B11-O12: 125.6

**C[C@H]1CCC[C@H]2CC[C@H]3CC[C@@]3(OC(F)(F)F)N[C@H]2CC1**

bond: length (Å)
C1-C2: 1.524
C2-C3: 1.530
C3-C4: 1.524
C4-C5: 1.530
C5-C6: 1.537
C6-C7: 1.541
C7-C8: 1.528
C8-C9: 1.524
C9-C10: 1.550
C10-C11: 1.546
C11-C12: 1.534
C12-O13: 1.486
O13-C14: 1.326
C14-F15: 1.347
C14-F16: 1.328
C14-F17: 1.342
C12-N18: 1.411
N18-C19: 1.473
C19-C20: 1.530
C20-C21: 1.534
C21-C2: 1.534
C19-C6: 1.537
C12-C9: 1.539

angle: value (degrees)
C1-C2-C3: 111.8
C1-C2-C21: 110.0
C3-C2-C21: 114.9
C2-C3-C4: 117.4
C3-C4-C5: 117.4
C4-C5-C6: 116.6
C5-C6-C7: 107.6
C5-C6-C19: 115.9
C7-C6-C19: 109.0
C6-C7-C8: 117.0
C7-C8-C9: 115.4
C8-C9-C10: 120.1
C8-C9-C12: 122.2
C10-C9-C12: 87.2

**C[C@H]1CCC[C@@H]2CC[C@H]3CC[C@]3(OC(F)(F)F)N[C@H]2CC1**

bond: length (Å)
C1-C2: 1.524
C2-C3: 1.535
C3-C4: 1.534
C4-C5: 1.544
C5-C6: 1.545
C6-C7: 1.546
C7-C8: 1.529
C8-C9: 1.505
C9-C10: 1.545
C10-C11: 1.549
C11-C12: 1.542
C12-O13: 1.502
O13-C14: 1.325
C14-F15: 1.346
C14-F16: 1.343
C14-F17: 1.331
C12-N18: 1.396
N18-C19: 1.473
C19-C20: 1.525
C20-C21: 1.535
C21-C2: 1.525
C19-C6: 1.559
C12-C9: 1.530

angle: value (degrees)
C1-C2-C3: 111.0
C1-C2-C21: 109.7
C3-C2-C21: 112.3
C2-C3-C4: 116.2
C3-C4-C5: 117.8
C4-C5-C6: 118.9
C5-C6-C7: 107.1
C5-C6-C19: 112.9
C7-C6-C19: 111.2
C6-C7-C8: 118.0
C7-C8-C9: 112.3
C8-C9-C10: 123.5
C8-C9-C12: 117.3
C10-C9-C12: 88.2